## Calculated conformers (gas phase, atoms numbered as in the SMILES, hydrogens last, from a machine-learned potential, ±0.1 kcal/mol)

### O=C(NC1CCC1)N[C@H]1C[C@@H]2CCCCCS[C@]23OOC[C@H]13

{"conformer": "1", "shape": "O1-C2-N3-C4 9°; C2-N3-C4-C5 -76°; O1-C2-N8-C9 11°; C2-N8-C9-C10 171°", "delta_e_kcal_per_mol": 0.00}
{"conformer": "2", "shape": "O1-C2-N3-C4 -166°; C2-N3-C4-C5 -180°; O1-C2-N8-C9 -14°; C2-N8-C9-C10 178°", "delta_e_kcal_per_mol": 0.55}
{"conformer": "3", "shape": "O1-C2-N3-C4 -10°; C2-N3-C4-C5 -84°; O1-C2-N8-C9 -10°; C2-N8-C9-C10 -59°", "delta_e_kcal_per_mol": 0.80}
{"conformer": "4", "shape": "O1-C2-N3-C4 5°; C2-N3-C4-C5 -108°; O1-C2-N8-C9 15°; C2-N8-C9-C10 75°", "delta_e_kcal_per_mol": 1.33}
{"conformer": "5", "shape": "O1-C2-N3-C4 -163°; C2-N3-C4-C5 170°; O1-C2-N8-C9 -9°; C2-N8-C9-C10 -55°", "delta_e_kcal_per_mol": 2.13}

### O=C(NC1CCC1)N[C@H]1C[C@@H]2CCCCCS[C@]23OOC[C@@H]13

{"conformer": "1", "shape": "O1-C2-N3-C4 -9°; C2-N3-C4-C5 -92°; O1-C2-N8-C9 -12°; C2-N8-C9-C10 174°", "delta_e_kcal_per_mol": 0.00}
{"conformer": "2", "shape": "O1-C2-N3-C4 -175°; C2-N3-C4-C5 -93°; O1-C2-N8-C9 -9°; C2-N8-C9-C10 171°", "delta_e_kcal_per_mol": 0.46}
{"conformer": "3", "shape": "O1-C2-N3-C4 11°; C2-N3-C4-C5 -149°; O1-C2-N8-C9 13°; C2-N8-C9-C10 80°", "delta_e_kcal_per_mol": 0.50}
{"conformer": "4", "shape": "O1-C2-N3-C4 11°; C2-N3-C4-C5 -159°; O1-C2-N8-C9 -17°; C2-N8-C9-C10 -180°", "delta_e_kcal_per_mol": 0.79}
{"conformer": "5", "shape": "O1-C2-N3-C4 12°; C2-N3-C4-C5 92°; O1-C2-N8-C9 12°; C2-N8-C9-C10 80°", "delta_e_kcal_per_mol": 1.45}

### O=C(NC1CCC1)N[C@H]1CCc2n[nH]cc2C1

{"conformer": "1", "shape": "O1-C2-N3-C4 168°; C2-N3-C4-C5 -66°; O1-C2-N8-C9 -17°; C2-N8-C9-C10 168°", "delta_e_kcal_per_mol": 0.00}
{"conformer": "2", "shape": "O1-C2-N3-C4 -11°; C2-N3-C4-C5 170°; O1-C2-N8-C9 -12°; C2-N8-C9-C10 161°", "delta_e_kcal_per_mol": 0.12}
{"conformer": "3", "shape": "O1-C2-N3-C4 -12°; C2-N3-C4-C5 -87°; O1-C2-N8-C9 15°; C2-N8-C9-C10 68°", "delta_e_kcal_per_mol": 0.50}
{"conformer": "4", "shape": "O1-C2-N3-C4 167°; C2-N3-C4-C5 -174°; O1-C2-N8-C9 15°; C2-N8-C9-C10 70°", "delta_e_kcal_per_mol": 0.55}
{"conformer": "5", "shape": "O1-C2-N3-C4 -8°; C2-N3-C4-C5 92°; O1-C2-N8-C9 -14°; C2-N8-C9-C10 163°", "delta_e_kcal_per_mol": 0.90}